Bond strengths (calculated, gas phase, 298.15 K, some bonds left out, from a machine-learned potential, ±2 kJ/mol)

**CCc1c[nH]c2cc(C(C)=O)ccc12**

bond: radicals formed | bond dissociation enthalpy (kJ/mol)
C-C: methyl radical, [CH3] + [CH2]c1c[nH]c2cc(C(C)=O)ccc12 | 323.2
C-C: CCc1c[nH]c2cc([C]=O)ccc12 + methyl radical, [CH3] | 353.3
C-H: C[CH]c1c[nH]c2cc(C(C)=O)ccc12 + hydrogen atom, [H] | 367.2
N-H: CCC1=C[N]c2cc(C(C)=O)ccc21 + hydrogen atom, [H] | 381.2
C-H: [CH2]C(=O)c1ccc2c(CC)c[nH]c2c1 + hydrogen atom, [H] | 404.6
C-C: CCc1c[nH]c2c[c]ccc12 + acetyl radical, C[C]=O | 416.3
C-H: [CH2]Cc1c[nH]c2cc(C(C)=O)ccc12 + hydrogen atom, [H] | 424.5
C-C: ethyl radical, [CH2]C + CC(=O)c1ccc2[c]c[nH]c2c1 | 458.5
C-H: CCc1c[nH]c2cc(C(C)=O)[c]cc12 + hydrogen atom, [H] | 469.2
C-H: CCc1c[nH]c2[c]c(C(C)=O)ccc12 + hydrogen atom, [H] | 472.4
C-H: CCc1c[nH]c2cc(C(C)=O)c[c]c12 + hydrogen atom, [H] | 472.7
C-H: CCc1[c][nH]c2cc(C(C)=O)ccc12 + hydrogen atom, [H] | 498.1

**CCc1c[nH]c2cc(C(C)C)ccc12**

C-C: C[CH]c1ccc2c(CC)c[nH]c2c1 + methyl radical, [CH3] | 316.3
C-C: methyl radical, [CH3] + [CH2]c1c[nH]c2cc(C(C)C)ccc12 | 321.1
C-H: CCc1c[nH]c2cc([C](C)C)ccc12 + hydrogen atom, [H] | 362.1
C-H: C[CH]c1c[nH]c2cc(C(C)C)ccc12 + hydrogen atom, [H] | 363.2
N-H: CCC1=C[N]c2cc(C(C)C)ccc21 + hydrogen atom, [H] | 373.3
C-C: CCc1c[nH]c2c[c]ccc12 + isopropyl radical, C[CH]C | 421.2
C-H: [CH2]Cc1c[nH]c2cc(C(C)C)ccc12 + hydrogen atom, [H] | 424.3
C-H: [CH2]C(C)c1ccc2c(CC)c[nH]c2c1 + hydrogen atom, [H] | 424.4
C-C: ethyl radical, [CH2]C + CC(C)c1ccc2[c]c[nH]c2c1 | 457.0
C-H: CCc1c[nH]c2cc(C(C)C)[c]cc12 + hydrogen atom, [H] | 469.7
C-H: CCc1c[nH]c2cc(C(C)C)c[c]c12 + hydrogen atom, [H] | 470.7
C-H: CCc1c[nH]c2[c]c(C(C)C)ccc12 + hydrogen atom, [H] | 472.5